Conformers, computed (isolated molecules, atoms numbered as in the SMILES, hydrogens last, machine-learned potential, ±0.4 kJ/mol):

CC[C@H]1CC[C@@H](OCCO)[C@H](N)C[C@H]1[Si](C)(C)CC(=O)O:

conformer: shape | energy above the lowest (kJ/mol)
1: C1-C2-C3-C4 74°; C5-C6-O7-C8 -81°; C6-O7-C8-C9 170°; O7-C8-C9-O10 -61°; C8-C9-O10-H37 51°; hydrogen bond O21-H···N12 1.80 Å | 0.00
2: C1-C2-C3-C4 -69°; C5-C6-O7-C8 -64°; C6-O7-C8-C9 -167°; O7-C8-C9-O10 60°; C8-C9-O10-H37 -50° | 30.15
3: C1-C2-C3-C4 59°; C5-C6-O7-C8 -83°; C6-O7-C8-C9 169°; O7-C8-C9-O10 -61°; C8-C9-O10-H37 50° | 31.50
4: C1-C2-C3-C4 77°; C5-C6-O7-C8 -80°; C6-O7-C8-C9 175°; O7-C8-C9-O10 179°; C8-C9-O10-H37 -72° | 39.63
5: C1-C2-C3-C4 56°; C5-C6-O7-C8 -81°; C6-O7-C8-C9 -90°; O7-C8-C9-O10 180°; C8-C9-O10-H37 71° | 41.92

C[S@](=O)c1ccc(-c2cccs2)[nH]1:

1: C1-S2-C4-C5 -82°; C6-C7-C8-C9 166° | 0.00
2: C1-S2-C4-C5 -82°; C6-C7-C8-C9 5° | 2.08

Br/C=C/C=C/C=C/Cc1ccccc1:

1: C2-C3-C4-C5 180°; C4-C5-C6-C7 180°; C6-C7-C8-C9 0°; C7-C8-C9-C10 -89° | 0.00
2: C2-C3-C4-C5 180°; C4-C5-C6-C7 179°; C6-C7-C8-C9 119°; C7-C8-C9-C10 -60° | 0.93
3: C2-C3-C4-C5 -33°; C4-C5-C6-C7 179°; C6-C7-C8-C9 -2°; C7-C8-C9-C10 -89° | 12.97
4: C2-C3-C4-C5 -180°; C4-C5-C6-C7 -30°; C6-C7-C8-C9 -118°; C7-C8-C9-C10 -107° | 13.60
5: C2-C3-C4-C5 179°; C4-C5-C6-C7 -30°; C6-C7-C8-C9 -1°; C7-C8-C9-C10 -88° | 13.63

Br/C=C/C=C\C=C/Cc1ccccc1:

1: C2-C3-C4-C5 -179°; C4-C5-C6-C7 179°; C6-C7-C8-C9 -110°; C7-C8-C9-C10 -123° | 0.00
2: C2-C3-C4-C5 -179°; C4-C5-C6-C7 -178°; C6-C7-C8-C9 112°; C7-C8-C9-C10 119° | 0.14
3: C2-C3-C4-C5 -172°; C4-C5-C6-C7 52°; C6-C7-C8-C9 -119°; C7-C8-C9-C10 178° | 7.51
4: C2-C3-C4-C5 174°; C4-C5-C6-C7 -53°; C6-C7-C8-C9 -124°; C7-C8-C9-C10 76° | 8.77